**Computed conformers (gas phase, atoms numbered as in the SMILES, hydrogens last, from a machine-learned potential, ±0.004 eV)**

**CC(C)(C)c1ncnc(CO[C@@H]2N[C@@H]3N[C@@H](N)C[C@H]3CS2)n1**

{"conformer": "1", "shape": "C1-C2-C5-N6 93°; N8-C9-C10-O11 -164°; C9-C10-O11-C12 -80°; C10-O11-C12-N13 -76°; N15-C16-N17-H40 56°; O11 on C12 equatorial; N15 on C14 equatorial; C18 on C19 equatorial", "delta_e_ev": 0.000}
{"conformer": "2", "shape": "C1-C2-C5-N6 4°; N8-C9-C10-O11 18°; C9-C10-O11-C12 -102°; C10-O11-C12-N13 50°; N15-C16-N17-H40 -56°; O11 on C12 equatorial; N15 on C14 equatorial; C18 on C19 equatorial", "delta_e_ev": 0.083}
{"conformer": "3", "shape": "C1-C2-C5-N6 135°; N8-C9-C10-O11 107°; C9-C10-O11-C12 -65°; C10-O11-C12-N13 -134°; N15-C16-N17-H40 -160°; O11 on C12 equatorial; N15 on C14 equatorial; C18 on C19 equatorial", "delta_e_ev": 0.125}
{"conformer": "4", "shape": "C1-C2-C5-N6 -1°; N8-C9-C10-O11 79°; C9-C10-O11-C12 -176°; C10-O11-C12-N13 -71°; N15-C16-N17-H40 -78°; O11 on C12 equatorial; N15 on C14 equatorial; C18 on C19 equatorial", "delta_e_ev": 0.144}
{"conformer": "5", "shape": "C1-C2-C5-N6 123°; N8-C9-C10-O11 100°; C9-C10-O11-C12 175°; C10-O11-C12-N13 56°; N15-C16-N17-H40 -57°; O11 on C12 equatorial; N15 on C14 equatorial; C18 on C19 equatorial", "delta_e_ev": 0.212}

**CC(C)(C)c1ncnc(CO[C@@H]2N[C@@H]3N[C@H](N)C[C@@H]3CS2)n1**

{"conformer": "1", "shape": "C1-C2-C5-N6 -4°; N8-C9-C10-O11 -169°; C9-C10-O11-C12 -80°; C10-O11-C12-N13 -82°; N15-C16-N17-H40 -64°", "delta_e_ev": 0.000}
{"conformer": "2", "shape": "C1-C2-C5-N6 5°; N8-C9-C10-O11 175°; C9-C10-O11-C12 78°; C10-O11-C12-N13 -159°; N15-C16-N17-H40 68°", "delta_e_ev": 0.013}
{"conformer": "3", "shape": "C1-C2-C5-N6 173°; N8-C9-C10-O11 38°; C9-C10-O11-C12 79°; C10-O11-C12-N13 -65°; N15-C16-N17-H40 71°", "delta_e_ev": 0.028}
{"conformer": "4", "shape": "C1-C2-C5-N6 67°; N8-C9-C10-O11 141°; C9-C10-O11-C12 -86°; C10-O11-C12-N13 -164°; N15-C16-N17-H40 167°; hydrogen bond N15-H···O11 2.21 Å", "delta_e_ev": 0.046}
{"conformer": "5", "shape": "C1-C2-C5-N6 -1°; N8-C9-C10-O11 101°; C9-C10-O11-C12 170°; C10-O11-C12-N13 -170°; N15-C16-N17-H40 68°", "delta_e_ev": 0.123}

**CC(C)(C)c1ncnc(CO[C@@H]2N[C@@H]3N[C@H](N)C[C@H]3CS2)n1**

{"conformer": "1", "shape": "C1-C2-C5-N6 7°; N8-C9-C10-O11 -12°; C9-C10-O11-C12 80°; C10-O11-C12-N13 -167°; N15-C16-N17-H40 -53°; O11 on C12 equatorial; N15 on C14 equatorial; C18 on C19 equatorial", "delta_e_ev": 0.000}
{"conformer": "2", "shape": "C1-C2-C5-N6 4°; N8-C9-C10-O11 115°; C9-C10-O11-C12 -72°; C10-O11-C12-N13 -74°; N15-C16-N17-H40 44°; O11 on C12 equatorial; N15 on C14 equatorial; C18 on C19 equatorial", "delta_e_ev": 0.032}
{"conformer": "3", "shape": "C1-C2-C5-N6 94°; N8-C9-C10-O11 106°; C9-C10-O11-C12 84°; C10-O11-C12-N13 -158°; N15-C16-N17-H40 -178°; O11 on C12 equatorial; N15 on C14 equatorial; C18 on C19 equatorial", "delta_e_ev": 0.036}
{"conformer": "4", "shape": "C1-C2-C5-N6 67°; N8-C9-C10-O11 -115°; C9-C10-O11-C12 -177°; C10-O11-C12-N13 -72°; N15-C16-N17-H40 46°; O11 on C12 equatorial; N15 on C14 equatorial; C18 on C19 equatorial", "delta_e_ev": 0.066}

**C=C(C)[C@@H]1CCC=C[C@@H]1c1cccs1**

{"conformer": "1", "shape": "C1-C2-C4-C5 -144°; C8-C9-C10-C11 141°", "delta_e_ev": 0.000}
{"conformer": "2", "shape": "C1-C2-C4-C5 90°; C8-C9-C10-C11 -9°", "delta_e_ev": 0.115}
{"conformer": "3", "shape": "C1-C2-C4-C5 83°; C8-C9-C10-C11 166°", "delta_e_ev": 0.152}
{"conformer": "4", "shape": "C1-C2-C4-C5 53°; C8-C9-C10-C11 138°", "delta_e_ev": 0.167}

**C=C(C)[C@@H]1CCC=C[C@H]1c1cccs1**

{"conformer": "1", "shape": "C1-C2-C4-C5 -121°; C8-C9-C10-C11 -127°", "delta_e_ev": 0.000}
{"conformer": "2", "shape": "C1-C2-C4-C5 46°; C8-C9-C10-C11 46°", "delta_e_ev": 0.028}
{"conformer": "3", "shape": "C1-C2-C4-C5 109°; C8-C9-C10-C11 28°", "delta_e_ev": 0.035}
{"conformer": "4", "shape": "C1-C2-C4-C5 -95°; C8-C9-C10-C11 29°", "delta_e_ev": 0.116}